## Calculated reaction energies (gas phase, 298.15 K, machine-learned potential, ±3 kJ/mol)

reaction: type | heat of reaction (kJ/mol)
O=C(O)CCC(=O)Br + ClCl -> O=C(O)CC(Cl)C(=O)Br + Cl: chlorination of a saturated carbon | -97.5
O=C(O)CCC(=O)Br + C -> CC(=O)Br + CCC(=O)O: exchange of groups with methane | 10.2
O=CC1COC(C(=O)O)C1 + NO -> O=C(O)C1CC(C=NO)CO1 + O: oxime formation | -55.9
O=CC1COC(C(=O)O)C1 + [H][H] -> O=C(O)C1CC(CO)CO1: hydrogenation of the C=O bond | -77.3
C#CCC=NOC(C)=O + [H][H] -> C=CCC=NOC(C)=O: hydrogenation of the C#C bond to C=C | -172.3
C#CCC=NOC(C)=O + [H][H] -> C#CCCNOC(C)=O: hydrogenation of the C=N bond | -85.4
NC(Cl)C(=O)NCCl + O -> NC(O)C(=O)NCCl + Cl: exchange of chlorine for hydroxyl | -7.9
NC(Cl)C(=O)NCCl + O -> NC(Cl)C(=O)O + NCCl: hydrolysis of the C(=O)-N bond | 12.2
CP(C)OC(=O)C1Cc2c(C#N)ncnc21 + ClCl -> CP(C)OC(=O)C1c2ncnc(C#N)c2C1Cl + Cl: chlorination of a saturated carbon | -110.5
CP(C)OC(=O)C1Cc2c(C#N)ncnc21 + ClCl -> CP(CCl)OC(=O)C1Cc2c(C#N)ncnc21 + Cl: chlorination of a saturated carbon | -107.2
CCc1ccc(S)s1 + O[N+](=O)[O-] -> CCc1sc(S)cc1[N+](=O)[O-] + O: nitration of the aromatic ring with nitric acid | -121.3
CCc1ccc(S)s1 + ClCl -> CCc1sc(S)cc1Cl + Cl: chlorination of the aromatic ring | -119.5